Distorted molecules: calculated forces (kcal/mol/Å, ±0.2) and positions (Å); atoms in the order of the SMILES, hydrogens last

C[S@@](=O)/N=C\C=C\c1ccccc1

Energy above the relaxed shape: 170.3 kcal/mol

atom Fx Fy Fz x y z
C1 -187.5 -173.9 225.9 0.017 -1.622 -4.880
S2 -110.9 34.8 -58.3 -0.617 -0.475 -3.648
O3 38.6 -7.7 -6.3 -1.490 -1.197 -2.671
N4 62.9 -5.9 30.6 0.650 0.394 -3.357
C5 -258.5 -138.3 -83.7 1.061 0.654 -2.103
C6 27.9 59.2 189.6 0.299 0.207 -1.049
C7 -12.9 -53.0 -148.9 0.840 0.744 0.368
C8 -38.4 32.4 29.4 0.304 0.490 1.632
C9 -230.9 -143.9 86.5 1.031 1.151 2.710
C10 120.6 58.6 -4.3 0.388 0.961 4.055
C11 113.9 84.7 158.8 -0.822 0.307 4.227
C12 -223.8 -154.7 -174.0 -1.413 -0.052 3.192
C13 104.5 38.8 54.5 -1.062 -0.054 1.826
H14 -2.6 1.5 -39.8 0.518 -2.253 -4.057
H15 175.4 112.3 -170.7 0.625 -1.255 -5.421
H16 37.4 41.1 11.3 -0.851 -2.296 -5.273
H17 231.2 121.3 34.9 1.867 1.019 -1.960
H18 16.3 0.0 -26.2 -0.704 -0.208 -0.913
H19 -4.3 0.9 7.5 1.815 1.222 0.258
H20 143.2 85.1 -24.7 1.814 1.639 2.523
H21 -48.5 -26.4 -56.1 1.057 1.392 4.996
H22 0.8 -7.9 -9.7 -1.229 0.276 5.237
H23 65.1 50.9 -18.6 -2.492 -0.730 3.421
H24 -19.3 -9.7 -7.8 -1.567 -0.461 0.996

NCC[C@@H](C=O)CO

Energy above the relaxed shape: 7.1 kcal/mol

atom Fx Fy Fz x y z
N1 -51.1 0.6 -6.5 2.329 -0.600 0.198
C2 33.3 54.8 -6.0 1.041 -1.382 0.371
C3 -6.3 -55.8 11.8 -0.020 -0.780 -0.557
C4 3.2 -9.1 8.1 -0.275 0.696 -0.376
C5 -44.7 34.9 4.5 -1.259 1.056 -1.428
O6 34.0 -16.7 -6.1 -2.387 1.504 -1.185
C7 -39.3 -12.9 -29.6 -0.728 1.057 1.038
O8 24.9 7.4 4.7 -1.914 0.311 1.414
H9 22.6 -9.7 29.8 2.974 -0.833 0.894
H10 8.6 -6.0 -23.9 2.761 -0.832 -0.660
H11 -9.4 -6.0 9.8 0.790 -1.205 1.402
H12 -2.3 -19.2 -4.0 1.179 -2.424 0.196
H13 14.6 24.2 -9.2 -0.929 -1.429 -0.365
H14 -4.4 3.4 -2.2 0.318 -0.998 -1.575
H15 0.8 5.8 -2.8 0.682 1.181 -0.568
H16 4.2 -5.1 2.6 -0.972 0.949 -2.487
H17 -1.0 9.0 6.2 -0.930 2.117 1.054
H18 14.0 -3.9 18.5 0.042 0.806 1.718
H19 -1.7 4.1 -5.4 -2.627 0.637 0.866